## Reaction enthalpies from bond strengths (calculated, gas phase, 298.15 K, bond dissociation enthalpies in kJ/mol, ±2 kJ/mol)

CC(C)CC(C)S + ammonia (N) -> NS + CCCC(C)C
Broken: S-C in CC(C)CC(C)S 308.6, N-H in ammonia (N) 448.6
Formed: S-N in NS 278.6, C-H in CCCC(C)C 410.8
ΔH = 757.2 - 689.4 = 67.8 kJ/mol

O=C(O)C(Br)Cc1ccc(F)cc1 + hydrogen peroxide (OO) -> O=C(O)C(O)Br + OCc1ccc(F)cc1
Broken: C-C in O=C(O)C(Br)Cc1ccc(F)cc1 303.9, O-O in hydrogen peroxide (OO) 209.5
Formed: C-O in O=C(O)C(O)Br 381.9, C-O in OCc1ccc(F)cc1 337.3
ΔH = 513.4 - 719.2 = -205.8 kJ/mol

CSCC(CCF)C(F)(F)F + water (O) -> OC(CCF)C(F)(F)F + dimethyl sulfide (CSC)
Broken: C-C in CSCC(CCF)C(F)(F)F 344.2, O-H in water (O) 496.4
Formed: C-O in OC(CCF)C(F)(F)F 404.1, C-H in dimethyl sulfide (CSC) 391.1
ΔH = 840.6 - 795.2 = 45.4 kJ/mol